Computed proton affinities (gas phase, 298.15 K, machine-learned potential, ±2 kJ/mol):

COC(=O)c1ccc2c([N+](=O)[O-])c[nH]c2c1

ion formed: atom, proton affinity (kJ/mol)
COC(=[OH+])c1ccc2c([N+](=O)[O-])c[nH]c2c1: O, 847
C[OH+]C(=O)c1ccc2c([N+](=O)[O-])c[nH]c2c1: O, 760

NCc1nc(Br)cs1

NCc1[nH+]c(Br)cs1: N, 927
[NH3+]Cc1nc(Br)cs1: N, 911

COC(=O)c1cnc(OC)nc1

COC(=O)c1cnc(OC)[nH+]c1: N, 912
COC(=[OH+])c1cnc(OC)nc1: O, 827
COC(=O)c1cnc([OH+]C)nc1: O, 767